# Enthalpies of isomers (calculated, gas phase, 298.15 K, ±1 kJ/mol)

## C11H13F

isomer: relative enthalpy (kJ/mol)
- F[C@@H]1CCC[C@@H]1c1ccccc1: 1.2
- F[C@@H]1CCC[C@H]1c1ccccc1: 0.0

## C6H10O4Si

- O=C([SiH3])/C=C\[C@@H](O)CC(=O)O: 2.5
- O=C([SiH3])/C=C/[C@@H](O)CC(=O)O: 0.0

## C11H10O3

- C=C/C=C(/Oc1ccccc1)C(=O)O: 8.7
- C=C/C=C(\Oc1ccccc1)C(=O)O: 0.0

## C11H15NSSi

- C=C[C@@H]([SiH3])S/C=C/c1ccc(N)cc1: 0.0
- C=C[C@@H]([SiH3])S/C=C\c1ccc(N)cc1: 1.7